## Calculated conformers (gas phase, atoms numbered as in the SMILES, hydrogens last, ±0.4 kJ/mol)

### C[C@H](c1nn[nH]n1)S(C)(=O)=O

conformer: shape | ΔE (kJ/mol)
1: C1-C2-C3-N4 162°; C1-C2-S8-C9 -169° | 0.0
2: C1-C2-C3-N4 -18°; C1-C2-S8-C9 -168° | 5.2
3: C1-C2-C3-N4 134°; C1-C2-S8-C9 -74° | 12.4
4: C1-C2-C3-N4 -37°; C1-C2-S8-C9 -72° | 13.3

### C=CO[C@H](C=C)c1cccs1

1: C1-C2-O3-C4 -3°; C2-O3-C4-C5 -161°; O3-C4-C5-C6 -134°; O3-C4-C7-C8 -143° | 0.0
2: C1-C2-O3-C4 -2°; C2-O3-C4-C5 -164°; O3-C4-C5-C6 2°; O3-C4-C7-C8 -139° | 1.0
3: C1-C2-O3-C4 7°; C2-O3-C4-C5 -82°; O3-C4-C5-C6 -7°; O3-C4-C7-C8 -102° | 3.0
4: C1-C2-O3-C4 2°; C2-O3-C4-C5 -79°; O3-C4-C5-C6 133°; O3-C4-C7-C8 -18° | 4.2
5: C1-C2-O3-C4 2°; C2-O3-C4-C5 -80°; O3-C4-C5-C6 -137°; O3-C4-C7-C8 -131° | 5.6